## Torsional energies of CC(=O)CCl, calculated (gas phase, the rest relaxed at each angle, atoms numbered as in the SMILES, hydrogens last, from a machine-learned potential, ±0.4 kJ/mol)

| C1-C2-C4-Cl5 angle (degrees) | energy (kJ/mol) |
| --- | --- |
| 0 | 0 |
| 60 | 1 |
| 120 | 11 |
| 180 | 5 |
| 240 | 11 |
| 300 | 1 |